Electron affinities of radicals, calculated (gas phase, 298.15 K, ±0.5 kcal/mol)

| radical | anion | electron affinity (kcal/mol) |
| --- | --- | --- |
| [CH2]S(=O)c1ccc[nH]1 | [CH2-]S(=O)c1ccc[nH]1 | 49.2 |
| CS(=O)C1=CC=C[N]1 | CS(=O)c1ccc[n-]1 | 65.3 |